## Conformers (calculated, gas phase, atoms numbered as in the SMILES, hydrogens last, from a machine-learned potential, ±0.004 eV)

### C[S@](=O)C1=CCC[C@H]1[S@@](C)=O

| conformer | shape | relative energy (eV) |
| --- | --- | --- |
| 1 | C1-S2-C4-C5 135°; C7-C8-S9-C10 69° | 0.000 |
| 2 | C1-S2-C4-C5 -94°; C7-C8-S9-C10 -76° | 0.017 |
| 3 | C1-S2-C4-C5 121°; C7-C8-S9-C10 -68° | 0.078 |
| 4 | C1-S2-C4-C5 -114°; C7-C8-S9-C10 66° | 0.118 |

### C[S@@](=O)C1=CCC[C@H]1c1ccc(N)cc1

| conformer | shape | relative energy (eV) |
| --- | --- | --- |
| 1 | C1-S2-C4-C5 -116°; C7-C8-C9-C10 -115°; C11-C12-N13-H27 26° | 0.000 |
| 2 | C1-S2-C4-C5 136°; C7-C8-C9-C10 -103°; C11-C12-N13-H27 -27° | 0.086 |
| 3 | C1-S2-C4-C5 26°; C7-C8-C9-C10 -145°; C11-C12-N13-H27 155° | 0.103 |

### C[S@@](=O)C1=CCC[C@@H]1c1cccs1

| conformer | shape | relative energy (eV) |
| --- | --- | --- |
| 1 | C1-S2-C4-C5 106°; C7-C8-C9-C10 127° | 0.000 |
| 2 | C1-S2-C4-C5 -124°; C7-C8-C9-C10 -78° | 0.018 |
| 3 | C1-S2-C4-C5 -117°; C7-C8-C9-C10 -87° | 0.026 |
| 4 | C1-S2-C4-C5 122°; C7-C8-C9-C10 -72° | 0.042 |

### C[S@@](=O)[C@@H]1CCC=C1C(F)(F)F

| conformer | shape | relative energy (eV) |
| --- | --- | --- |
| 1 | C1-S2-C4-C5 -77°; C7-C8-C9-F10 126° | 0.000 |
| 2 | C1-S2-C4-C5 -69°; C7-C8-C9-F10 9° | 0.030 |
| 3 | C1-S2-C4-C5 -153°; C7-C8-C9-F10 136° | 0.030 |
| 4 | C1-S2-C4-C5 -156°; C7-C8-C9-F10 120° | 0.079 |
| 5 | C1-S2-C4-C5 70°; C7-C8-C9-F10 141° | 0.110 |

### C[S@@](=O)[C@H]1CCC=C1C(F)(F)F

| conformer | shape | relative energy (eV) |
| --- | --- | --- |
| 1 | C1-S2-C4-C5 -65°; C7-C8-C9-F10 113° | 0.000 |
| 2 | C1-S2-C4-C5 -180°; C7-C8-C9-F10 84° | 0.044 |
| 3 | C1-S2-C4-C5 77°; C7-C8-C9-F10 -29° | 0.131 |
| 4 | C1-S2-C4-C5 171°; C7-C8-C9-F10 -131° | 0.141 |

### C[S@@](=O)[C@@H]1CCC=C1C1CCC1

| conformer | shape | relative energy (eV) |
| --- | --- | --- |
| 1 | C1-S2-C4-C5 65°; C7-C8-C9-C10 15° | 0.000 |
| 2 | C1-S2-C4-C5 -75°; C7-C8-C9-C10 117° | 0.023 |
| 3 | C1-S2-C4-C5 -73°; C7-C8-C9-C10 -104° | 0.034 |
| 4 | C1-S2-C4-C5 -69°; C7-C8-C9-C10 3° | 0.040 |
| 5 | C1-S2-C4-C5 -163°; C7-C8-C9-C10 128° | 0.073 |